# Computed conformers (gas phase, atoms numbered as in the SMILES, hydrogens last, from a machine-learned potential, ±0.4 kJ/mol)

## NC(=O)[C@@H]1C(=O)N[C@@H]1CCO

| conformer | shape | energy above the lowest (kJ/mol) |
| --- | --- | --- |
| 1 | H12-N1-C2-O3 2°; N1-C2-C4-C5 -27°; N7-C8-C9-C10 75°; C8-C9-C10-O11 -59°; C9-C10-O11-H21 -177°; hydrogen bond N1-H···O6 2.17 Å | 0.00 |
| 2 | H12-N1-C2-O3 -180°; N1-C2-C4-C5 -27°; N7-C8-C9-C10 70°; C8-C9-C10-O11 -63°; C9-C10-O11-H21 -76°; hydrogen bond N1-H···O6 2.18 Å | 2.93 |
| 3 | H12-N1-C2-O3 -176°; N1-C2-C4-C5 -32°; N7-C8-C9-C10 -37°; C8-C9-C10-O11 77°; C9-C10-O11-H21 -179°; hydrogen bond N1-H···O6 2.15 Å | 7.18 |

## NC(=O)[C@@H]1C(=O)N[C@H]1CCO

| conformer | shape | energy above the lowest (kJ/mol) |
| --- | --- | --- |
| 1 | H12-N1-C2-O3 1°; N1-C2-C4-C5 -29°; N7-C8-C9-C10 177°; C8-C9-C10-O11 -64°; C9-C10-O11-H21 82°; hydrogen bond N1-H···O6 2.21 Å; hydrogen bond O11-H···O3 1.91 Å | 0.00 |
| 2 | H12-N1-C2-O3 -173°; N1-C2-C4-C5 -35°; N7-C8-C9-C10 164°; C8-C9-C10-O11 52°; C9-C10-O11-H21 -85°; hydrogen bond N1-H···O6 2.24 Å; hydrogen bond O11-H···O3 1.97 Å | 3.04 |
| 3 | H12-N1-C2-O3 -4°; N1-C2-C4-C5 -40°; N7-C8-C9-C10 -76°; C8-C9-C10-O11 58°; C9-C10-O11-H21 178°; hydrogen bond N1-H···O6 2.26 Å | 13.42 |
| 4 | H12-N1-C2-O3 -170°; N1-C2-C4-C5 -40°; N7-C8-C9-C10 -72°; C8-C9-C10-O11 60°; C9-C10-O11-H21 71°; hydrogen bond N1-H···O6 2.25 Å | 16.02 |

## O=N[C@@H](Cc1ccc(C(F)(F)F)cc1)[N+](=O)[O-]

| conformer | shape | energy above the lowest (kJ/mol) |
| --- | --- | --- |
| 1 | O1-N2-C3-C4 72°; N2-C3-C4-C5 180°; C3-C4-C5-C6 82°; C7-C8-C9-F10 81°; N2-C3-N15-O16 108° | 0.00 |
| 2 | O1-N2-C3-C4 96°; N2-C3-C4-C5 -71°; C3-C4-C5-C6 -78°; C7-C8-C9-F10 63°; N2-C3-N15-O16 109° | 6.05 |
| 3 | O1-N2-C3-C4 86°; N2-C3-C4-C5 50°; C3-C4-C5-C6 93°; C7-C8-C9-F10 93°; N2-C3-N15-O16 -144° | 9.61 |
| 4 | O1-N2-C3-C4 86°; N2-C3-C4-C5 61°; C3-C4-C5-C6 87°; C7-C8-C9-F10 -120°; N2-C3-N15-O16 -7° | 11.38 |

## C=Cc1ccncc1-c1ccccc1

| conformer | shape | energy above the lowest (kJ/mol) |
| --- | --- | --- |
| 1 | C1-C2-C3-C4 29°; C7-C8-C9-C10 51° | 0.00 |
| 2 | C1-C2-C3-C4 -148°; C7-C8-C9-C10 57° | 7.65 |